# Reaction enthalpies from bond strengths (calculated, isolated molecules, 298.15 K, bond dissociation enthalpies in kJ/mol, ±2 kJ/mol)

C=CC(O)c1ccc(C#N)cc1 + methane, C → CC=CC(O)c1ccc(C#N)cc1 + hydrogen, [H][H]
Broken: C-H in C=CC(O)c1ccc(C#N)cc1 466, C-H in methane, C 438
Formed: C-C in CC=CC(O)c1ccc(C#N)cc1 428, H-H in hydrogen, [H][H] 435
ΔH = 904 - 863 = 41 kJ/mol